Effects of one substituent (computed, isolated molecules, 298.15 K, ±2 kJ/mol):

Bond dissociation enthalpy

substituent: molecule, product, bond dissociation enthalpy (kJ/mol)
- dimethylamino: CSc1cocc1N(C)C, CSc1co[c]c1N(C)C + [H], 495
- acetyl: CSc1cocc1C(C)=O, CSc1co[c]c1C(C)=O + [H], 495
- formyl: CSc1cocc1C=O, CSc1co[c]c1C=O + [H], 497
- tert-butyl: CSc1cocc1C(C)(C)C, CSc1co[c]c1C(C)(C)C + [H], 497
- hydroxymethyl: CSc1cocc1CO, CSc1co[c]c1CO + [H], 498
- methyl: CSc1cocc1C, CSc1co[c]c1C + [H], 498
- cyclopropyl: CSc1cocc1C1CC1, CSc1co[c]c1C1CC1 + [H], 498
- isopropyl: CSc1cocc1C(C)C, CSc1co[c]c1C(C)C + [H], 499
- H: CSc1ccoc1, CSc1c[c]oc1 + [H], 499
- benzyl: CSc1cocc1Cc1ccccc1, CSc1co[c]c1Cc1ccccc1 + [H], 499
- phenyl: CSc1cocc1-c1ccccc1, CSc1co[c]c1-c1ccccc1 + [H], 499
- methoxycarbonyl: COC(=O)c1cocc1SC, COC(=O)c1[c]occ1SC + [H], 502
- methylthio: CSc1cocc1SC, CSc1[c]occ1SC + [H], 502
- ethynyl: C#Cc1cocc1SC, C#Cc1[c]occ1SC + [H], 502
- mercapto: CSc1cocc1S, CSc1co[c]c1S + [H], 503
- acetoxy: CSc1cocc1OC(C)=O, CSc1co[c]c1OC(C)=O + [H], 505
- chloro: CSc1cocc1Cl, CSc1co[c]c1Cl + [H], 506
- nitro: CSc1cocc1[N+](=O)[O-], CSc1co[c]c1[N+](=O)[O-] + [H], 509
- methylsulfonyl: CSc1cocc1S(C)(=O)=O, CSc1co[c]c1S(C)(=O)=O + [H], 509
- fluoro: CSc1cocc1F, CSc1co[c]c1F + [H], 509

substituent: molecule, product, bond dissociation enthalpy (kJ/mol)
- propynyl: CC#C[SiH2]OCC1CO1, CC#C[SiH]OCC1CO1 + [H], 388
- 2-hydroxyethyl: OCC[SiH2]OCC1CO1, OCC[SiH]OCC1CO1 + [H], 390
- H: [SiH3]OCC1CO1, [SiH2]OCC1CO1 + [H], 391
- 4-cyanophenyl: N#Cc1ccc([SiH2]OCC2CO2)cc1, N#Cc1ccc([SiH]OCC2CO2)cc1 + [H], 391
- 4-aminophenyl: Nc1ccc([SiH2]OCC2CO2)cc1, Nc1ccc([SiH]OCC2CO2)cc1 + [H], 392
- 4-nitrophenyl: O=[N+]([O-])c1ccc([SiH2]OCC2CO2)cc1, O=[N+]([O-])c1ccc([SiH]OCC2CO2)cc1 + [H], 393
- cyanomethyl: N#CC[SiH2]OCC1CO1, N#CC[SiH]OCC1CO1 + [H], 395
- 2-thienyl: c1csc([SiH2]OCC2CO2)c1, c1csc([SiH]OCC2CO2)c1 + [H], 396

Proton affinity

substituent: molecule, product, proton affinity (kJ/mol)
- fluoro: CC(C)(C)c1cccc(NC(=O)CF)c1, CC(C)(C)c1cccc(NC(=[OH+])CF)c1, 863
- cyano: CC(C)(C)c1cccc(NC(=O)CC#N)c1, CC(C)(C)c1cccc(NC(=[OH+])CC#N)c1, 866
- trifluoromethyl: CC(C)(C)c1cccc(NC(=O)CC(F)(F)F)c1, CC(C)(C)c1cccc(NC(=[OH+])CC(F)(F)F)c1, 867
- ethynyl: C#CCC(=O)Nc1cccc(C(C)(C)C)c1, C#CCC(=[OH+])Nc1cccc(C(C)(C)C)c1, 888
- formyl: CC(C)(C)c1cccc(NC(=O)CC=O)c1, CC(C)(C)c1cccc(NC(=[OH+])CC=O)c1, 899
- mercapto: CC(C)(C)c1cccc(NC(=O)CS)c1, CC(C)(C)c1cccc(NC(=[OH+])CS)c1, 899
- methyl: CCC(=O)Nc1cccc(C(C)(C)C)c1, CCC(=[OH+])Nc1cccc(C(C)(C)C)c1, 901
- methoxy: COCC(=O)Nc1cccc(C(C)(C)C)c1, COCC(=[OH+])Nc1cccc(C(C)(C)C)c1, 902
- carboxy: CC(C)(C)c1cccc(NC(=O)CC(=O)O)c1, CC(C)(C)c1cccc(NC(=[OH+])CC(=O)O)c1, 904
- methylthio: CSCC(=O)Nc1cccc(C(C)(C)C)c1, CSCC(=[OH+])Nc1cccc(C(C)(C)C)c1, 904
- hydroxy: CC(C)(C)c1cccc(NC(=O)CO)c1, CC(C)(C)c1cccc(NC(=[OH+])CO)c1, 907
- vinyl: C=CCC(=O)Nc1cccc(C(C)(C)C)c1, C=CCC(=[OH+])Nc1cccc(C(C)(C)C)c1, 907
- H: CC(=O)Nc1cccc(C(C)(C)C)c1, CC(=[OH+])Nc1cccc(C(C)(C)C)c1, 909
- acetoxy: CC(=O)OCC(=O)Nc1cccc(C(C)(C)C)c1, CC(=O)OCC(=[OH+])Nc1cccc(C(C)(C)C)c1, 910
- methoxycarbonyl: COC(=O)CC(=O)Nc1cccc(C(C)(C)C)c1, COC(=O)CC(=[OH+])Nc1cccc(C(C)(C)C)c1, 918
- amino: CC(C)(C)c1cccc(NC(=O)CN)c1, CC(C)(C)c1cccc(NC(=[OH+])CN)c1, 923
- tert-butyl: CC(C)(C)CC(=O)Nc1cccc(C(C)(C)C)c1, CC(C)(C)CC(=[OH+])Nc1cccc(C(C)(C)C)c1, 923
- carbamoyl: CC(C)(C)c1cccc(NC(=O)CC(N)=O)c1, CC(C)(C)c1cccc(NC(=[OH+])CC(N)=O)c1, 925
- acetamido: CC(=O)NCC(=O)Nc1cccc(C(C)(C)C)c1, CC(=O)NCC(=[OH+])Nc1cccc(C(C)(C)C)c1, 930
- aminomethyl: CC(C)(C)c1cccc(NC(=O)CCN)c1, CC(C)(C)c1cccc(NC(=[OH+])CCN)c1, 959